## Enthalpies of homolysis (calculated, isolated molecules, 298.15 K, some bonds left out, machine-learned potential, ±0.6 kcal/mol)

### COC(=O)c1ccc2cccc(C3CC3)c2c1

| bond | radicals formed | enthalpy of homolysis (kcal/mol) |
| --- | --- | --- |
| C-H | COC(=O)c1[c]cc2cccc(C3CC3)c2c1 + hydrogen atom ([H]) | 113.9 |
| C-H | COC(=O)c1[c]c2c(C3CC3)cccc2cc1 + hydrogen atom ([H]) | 113.5 |
| C-H | COC(=O)c1ccc2[c]ccc(C3CC3)c2c1 + hydrogen atom ([H]) | 113.4 |
| C-H | COC(=O)c1c[c]c2cccc(C3CC3)c2c1 + hydrogen atom ([H]) | 113.2 |
| C-C | COC(=O)c1ccc2ccc[c]c2c1 + [CH]1CC1 | 112.8 |
| C-H | COC(=O)c1ccc2cc[c]c(C3CC3)c2c1 + hydrogen atom ([H]) | 112.7 |
| C-H | COC(=O)c1ccc2c[c]cc(C3CC3)c2c1 + hydrogen atom ([H]) | 112.6 |
| C-H | COC(=O)c1ccc2cccc(C3[CH]C3)c2c1 + hydrogen atom ([H]) | 108.9 |
| C-C | CO[C]=O + [c]1ccc2cccc(C3CC3)c2c1 | 108.2 |
| C-O | methoxy radical (C[O]) + O=[C]c1ccc2cccc(C3CC3)c2c1 | 100.1 |
| C-H | [CH2]OC(=O)c1ccc2cccc(C3CC3)c2c1 + hydrogen atom ([H]) | 99.0 |
| C-H | COC(=O)c1ccc2cccc([C]3CC3)c2c1 + hydrogen atom ([H]) | 95.0 |
| C-O | methyl radical ([CH3]) + [O]C(=O)c1ccc2cccc(C3CC3)c2c1 | 87.3 |

### FCC(CCCl)Cc1ccccc1

| bond | radicals formed | enthalpy of homolysis (kcal/mol) |
| --- | --- | --- |
| C-F | fluorine atom ([F]) + [CH2]C(CCCl)Cc1ccccc1 | 113.9 |
| C-H | FCC(CCCl)Cc1cc[c]cc1 + hydrogen atom ([H]) | 112.9 |
| C-H | FCC(CCCl)Cc1[c]cccc1 + hydrogen atom ([H]) | 112.8 |
| C-H | FCC(CCCl)Cc1c[c]ccc1 + hydrogen atom ([H]) | 112.5 |
| C-C | [CH2]C(CF)CCCl + phenyl radical ([c]1ccccc1) | 103.8 |
| C-H | F[CH]C(CCCl)Cc1ccccc1 + hydrogen atom ([H]) | 100.1 |
| C-H | FCC([CH]CCl)Cc1ccccc1 + hydrogen atom ([H]) | 98.7 |
| C-H | FC[C](CCCl)Cc1ccccc1 + hydrogen atom ([H]) | 98.5 |
| C-H | FCC(C[CH]Cl)Cc1ccccc1 + hydrogen atom ([H]) | 97.0 |
| C-C | [CH2]F + ClCC[CH]Cc1ccccc1 | 91.6 |
| C-C | FC[CH]Cc1ccccc1 + [CH2]CCl | 89.6 |
| C-C | [CH2]C(CF)Cc1ccccc1 + [CH2]Cl | 89.4 |
| C-H | FCC([CH]c1ccccc1)CCCl + hydrogen atom ([H]) | 88.9 |
| C-Cl | [CH2]CC(CF)Cc1ccccc1 + chlorine atom ([Cl]) | 85.2 |
| C-C | FC[CH]CCCl + benzyl radical ([CH2]c1ccccc1) | 78.1 |

### NNc1ccccc1

| bond | radicals formed | enthalpy of homolysis (kcal/mol) |
| --- | --- | --- |
| C-H | NNc1cc[c]cc1 + hydrogen atom ([H]) | 113.7 |
| C-H | NNc1[c]cccc1 + hydrogen atom ([H]) | 112.7 |
| C-H | NNc1c[c]ccc1 + hydrogen atom ([H]) | 112.4 |
| C-N | [NH]N + phenyl radical ([c]1ccccc1) | 83.9 |
| N-H | [NH]Nc1ccccc1 + hydrogen atom ([H]) | 80.0 |
| N-H | N[N]c1ccccc1 + hydrogen atom ([H]) | 75.7 |
| N-N | amino radical ([NH2]) + [NH]c1ccccc1 | 54.1 |

### NC(CO)C(=O)OCc1ccccc1

| bond | radicals formed | enthalpy of homolysis (kcal/mol) |
| --- | --- | --- |
| C-H | NC(CO)C(=O)OCc1[c]cccc1 + hydrogen atom ([H]) | 113.8 |
| C-H | NC(CO)C(=O)OCc1cc[c]cc1 + hydrogen atom ([H]) | 112.9 |
| C-H | NC(CO)C(=O)OCc1c[c]ccc1 + hydrogen atom ([H]) | 112.8 |
| O-H | NC(C[O])C(=O)OCc1ccccc1 + hydrogen atom ([H]) | 107.8 |
| C-C | [CH2]OC(=O)C(N)CO + phenyl radical ([c]1ccccc1) | 102.5 |
| N-H | [NH]C(CO)C(=O)OCc1ccccc1 + hydrogen atom ([H]) | 102.1 |
| C-O | NC([C]=O)CO + [O]Cc1ccccc1 | 100.8 |
| C-O | [CH2]C(N)C(=O)OCc1ccccc1 + hydroxyl radical ([OH]) | 97.2 |
| C-H | NC([CH]O)C(=O)OCc1ccccc1 + hydrogen atom ([H]) | 94.9 |
| C-H | NC(CO)C(=O)O[CH]c1ccccc1 + hydrogen atom ([H]) | 90.0 |
| C-C | N[CH]CO + O=[C]OCc1ccccc1 | 88.0 |
| C-N | amino radical ([NH2]) + O=C([CH]CO)OCc1ccccc1 | 83.0 |
| C-H | N[C](CO)C(=O)OCc1ccccc1 + hydrogen atom ([H]) | 81.9 |
| C-C | N[CH]C(=O)OCc1ccccc1 + [CH2]O | 70.5 |

### N#CCC#Cc1ccc(N)cc1

| bond | radicals formed | enthalpy of homolysis (kcal/mol) |
| --- | --- | --- |
| C-C | [C]#CCC#N + Nc1cc[c]cc1 | 142.7 |
| C-H | N#CCC#Cc1[c]cc(N)cc1 + hydrogen atom ([H]) | 113.7 |
| C-H | N#CCC#Cc1c[c]c(N)cc1 + hydrogen atom ([H]) | 113.5 |
| C-C | [CH2]C#N + [C]#Cc1ccc(N)cc1 | 107.4 |
| C-N | N#CCC#Cc1cc[c]cc1 + amino radical ([NH2]) | 105.2 |
| C-C | [C]#N + [CH2]C#Cc1ccc(N)cc1 | 102.4 |
| N-H | N#CCC#Cc1ccc([NH])cc1 + hydrogen atom ([H]) | 90.6 |
| C-H | N#C[CH]C#Cc1ccc(N)cc1 + hydrogen atom ([H]) | 79.6 |

### CS(=O)(=O)c1cc(Cc2ccccc2)nc(Cl)n1

| bond | radicals formed | enthalpy of homolysis (kcal/mol) |
| --- | --- | --- |
| C-H | CS(=O)(=O)c1[c]c(Cc2ccccc2)nc(Cl)n1 + hydrogen atom ([H]) | 117.6 |
| C-H | CS(=O)(=O)c1cc(Cc2cc[c]cc2)nc(Cl)n1 + hydrogen atom ([H]) | 113.1 |
| C-H | CS(=O)(=O)c1cc(Cc2[c]cccc2)nc(Cl)n1 + hydrogen atom ([H]) | 112.8 |
| C-H | CS(=O)(=O)c1cc(Cc2c[c]ccc2)nc(Cl)n1 + hydrogen atom ([H]) | 112.8 |
| C-H | [CH2]S(=O)(=O)c1cc(Cc2ccccc2)nc(Cl)n1 + hydrogen atom ([H]) | 104.9 |
| C-Cl | CS(=O)(=O)c1cc(Cc2ccccc2)n[c]n1 + chlorine atom ([Cl]) | 93.7 |
| C-C | [CH2]c1cc(S(C)(=O)=O)nc(Cl)n1 + phenyl radical ([c]1ccccc1) | 93.2 |
| C-C | CS(=O)(=O)c1c[c]nc(Cl)n1 + benzyl radical ([CH2]c1ccccc1) | 90.1 |
| C-H | CS(=O)(=O)c1cc([CH]c2ccccc2)nc(Cl)n1 + hydrogen atom ([H]) | 81.4 |
| C-S | C[S](=O)=O + Clc1n[c]cc(Cc2ccccc2)n1 | 75.0 |
| C-S | methyl radical ([CH3]) + O=[S](=O)c1cc(Cc2ccccc2)nc(Cl)n1 | 74.1 |

### O=C(O)C1NC1NO

| bond | radicals formed | enthalpy of homolysis (kcal/mol) |
| --- | --- | --- |
| O-H | [O]C(=O)C1NC1NO + hydrogen atom ([H]) | 111.3 |
| C-O | O=[C]C1NC1NO + hydroxyl radical ([OH]) | 110.5 |
| C-H | O=C(O)[C]1NC1NO + hydrogen atom ([H]) | 102.7 |
| C-H | O=C(O)C1N[C]1NO + hydrogen atom ([H]) | 102.6 |
| N-H | O=C(O)C1[N]C1NO + hydrogen atom ([H]) | 99.7 |
| C-C | O=[C]O + ONC1[CH]N1 | 98.7 |
| N-H | O=C(O)C1NC1[N]O + hydrogen atom ([H]) | 82.4 |
| C-N | O=C(O)C1[CH]N1 + [NH]O | 78.0 |
| O-H | [O]NC1NC1C(=O)O + hydrogen atom ([H]) | 76.2 |
| N-O | [NH]C1NC1C(=O)O + hydroxyl radical ([OH]) | 60.0 |